House of single atoms of S, S16, calculated:

Start (Å):
S -3.86 0.05 0.00
S -2.05 -0.05 0.04
S -0.26 0.01 -0.06
S 1.60 -0.07 0.06
S 3.38 0.04 -0.01
S 3.71 1.31 -0.06
S 3.88 3.04 -0.15
S 3.80 4.90 -0.07
S 2.71 6.24 0.06
S 1.48 7.45 -0.10
S 0.16 8.78 -0.06
S -1.15 7.88 -0.03
S -2.50 6.54 0.01
S -3.65 5.25 -0.04
S -3.84 3.51 -0.03
S -3.85 1.78 0.04

Relaxed: S4 and 4 S3
Energy released: 1143 kcal/mol, ±2%

Relaxed positions (Å):
S (-2.72, -0.55, -0.48); S (-0.76, 0.30, -0.41); S (-1.05, 2.18, -0.39); S (2.71, 1.08, 0.22); S (4.15, 0.17, 1.09); S (5.91, 0.45, 0.37); S (5.11, 3.67, 0.25); S (3.68, 4.59, -0.64); S (1.90, 4.25, -0.01); S (-1.44, 5.58, 0.94); S (-0.32, 7.08, 0.53); S (-1.08, 8.82, 0.78); S (-3.80, 7.65, -0.72); S (-4.86, 6.06, -0.57); S (-3.96, 4.39, -0.86); S (-3.90, 0.93, -0.49)

Heated to 2200 K, 1.5 ps at each temperature: 4 S3 and 2 S2